Geometry (calculated, isolated molecules, Å, at the energy minimum):

37
C12H19N3O2S
H 3.2950 1.3250 -0.9551
H 1.7362 -2.3880 -0.1416
H 0.0818 2.1462 0.7006
H -2.8850 1.3198 -1.6915
H -2.3580 0.2109 4.2974
C 0.5660 1.8435 -0.2231
H 1.0725 -0.1180 0.5528
O -1.3793 0.4025 -0.6558
N -3.3131 -1.5447 1.7501
C 2.9570 0.7101 -0.1144
N -2.9291 -1.4138 3.0415
N -2.8923 0.6130 2.2643
C -0.3419 1.1421 -1.2579
H 4.1272 -2.3355 -1.3311
C 1.9992 -2.2545 -1.1921
C -3.6264 0.0909 -0.0769
C 0.8616 0.2291 -1.5787
O -2.5844 2.2872 0.0207
H -3.6671 -0.8059 -0.6900
S 0.6056 -1.4834 -2.0580
C -3.2772 -0.2984 1.3175
C -2.6792 -0.1309 3.3294
H -2.5608 2.0820 0.9680
C 3.6933 -0.6269 -0.1330
H 1.0915 2.6915 -0.6641
H 3.2280 1.2520 0.7958
H -0.7370 1.7436 -2.0791
C 1.4541 0.5771 -0.1983
C 3.3609 -1.5578 -1.3030
H -2.8647 -2.2226 3.6314
H 4.7674 -0.4304 -0.1390
H 3.4854 -1.1630 0.7980
H 3.4297 -1.0228 -2.2530
H 1.4581 0.7363 -2.3406
H -4.6046 0.5722 -0.0919
H 2.0458 -3.2477 -1.6382
C -2.6164 1.0690 -0.6612

Structure: O[C@H](Cc1nc[nH]n1)O[C@H]1C[C@@H]2CCCCS[C@H]21

37
C12H19N3O2S
H -3.4404 -1.6347 -2.3750
H -3.4060 -0.3223 -3.5386
C 0.3579 1.7171 1.3965
O 1.2107 0.8401 0.6920
H -0.5395 1.1603 1.6904
H 1.4413 -2.0354 -0.4898
H 2.4483 -0.6535 -0.9988
H -0.6226 2.5929 -0.0277
H 0.9841 1.2911 -1.8825
C -2.8191 -0.8252 -2.7685
H 2.0270 2.6894 2.2919
N 2.6894 0.8353 3.9540
H 0.4936 2.9078 3.1446
S -1.3289 1.4190 -1.9865
C 0.6149 -0.8180 -2.2114
C 0.5509 0.0152 -0.2221
O 0.0159 2.8485 0.6525
C -1.5606 -1.4127 -3.4079
H 3.3155 -0.6806 5.1831
C 1.1178 2.1877 2.6167
C 1.4319 -1.0326 -0.9127
C 1.4633 1.0530 3.5129
N 0.5357 0.1463 3.9459
C -2.5588 0.1456 -1.6210
C 0.2129 0.5629 -1.6265
N 2.5289 -0.2737 4.7129
H 1.1918 -0.7487 -3.1330
H -0.0157 -2.7718 -2.7289
C -0.4939 -1.8478 -2.3979
H -0.3241 -0.4442 0.2512
H -1.8587 -2.2580 -4.0290
H -3.4705 0.6851 -1.3668
C 1.2479 -0.6686 4.6939
H -2.2441 -0.3798 -0.7201
H -1.1250 -0.6733 -4.0828
H 0.8869 -1.5315 5.2257
H -0.9587 -2.0850 -1.4367

Structure: O[C@H](Cc1nc[nH]n1)O[C@@H]1C[C@H]2CCCCS[C@H]21

37
C12H19N3O2S
H -0.1958 -1.2477 -3.1790
C 1.8065 -1.8700 2.4369
H -2.3701 -0.3948 -3.5926
C -0.5898 0.7314 -3.9796
H 1.4060 1.8177 5.0767
H -0.6130 0.6126 -5.0649
H 0.0980 1.9011 -0.9677
C 1.6147 -1.2573 1.0637
C 0.0055 0.4499 0.6110
H -0.1781 1.7246 -3.7862
H -2.1145 -0.0628 1.0729
N 0.5544 -0.1293 5.2386
H -1.4147 -0.7316 -1.1928
H 2.2195 -0.3504 0.9574
H 1.1088 -0.6045 -4.1612
C -2.2614 1.0730 -2.0288
H -2.6647 1.2448 -4.1243
O 1.9832 -2.2238 0.1344
H 1.9043 -1.8051 -0.7337
H 0.5533 1.1001 1.2933
C 1.3036 0.8265 4.6709
H -2.0849 2.1494 -1.9333
O 0.2486 -0.9045 0.9068
C 0.3554 -0.3385 -3.4202
C 1.4206 -0.9272 3.5197
H -1.8192 1.6548 0.6729
S 1.3550 0.1552 -1.9910
C -1.3842 0.3479 -1.0346
C -2.0312 0.6386 -3.4739
H 2.8533 -2.1554 2.5416
H -0.0008 -0.0940 6.0733
H -3.3115 0.9054 -1.7751
N 1.8716 0.3632 3.5775
C 0.0796 0.8106 -0.9023
N 0.6135 -1.2677 4.5096
H 1.1954 -2.7677 2.5026
C -1.5168 0.6254 0.4810

Structure: O[C@H](Cc1nc[nH]n1)O[C@@H]1C[C@H]2CCCCS[C@@H]21

19
C5H6F3N3O2
O -2.0189 0.2875 0.0177
H -1.7519 -0.3521 -0.6648
H 0.2973 -2.7181 -2.8179
H 2.7035 0.0496 -1.1529
F -0.2052 1.1752 3.2773
N 1.9038 -1.5665 -2.1288
F -1.8682 -0.1239 2.9063
C -0.5576 0.0051 2.7191
O -0.1964 -0.0595 1.4304
C 0.5869 -0.0086 -1.2587
C -0.8834 0.8515 0.5355
H 1.0052 1.6932 -0.0478
C 0.1534 1.2100 -0.5227
N -0.2278 -0.9035 -1.7931
H -1.1773 1.7332 1.1009
C 0.6261 -1.8321 -2.3054
N 1.8549 -0.3944 -1.4540
F 0.0621 -0.9610 3.3738
H -0.3065 1.9145 -1.2148

Structure: O[C@H](Cc1ncn[nH]1)OC(F)(F)F

24
C7H10F2N2O2S
O 1.5068 0.1844 -1.5703
C -2.6870 2.6759 0.1794
H 2.2509 -0.6700 1.5791
H -1.6254 1.7059 1.7297
H -0.6560 1.4564 -1.1678
N 0.2167 -4.2392 0.3630
H -2.9401 2.6127 -0.8790
N 1.1037 -2.5477 -0.9433
F -2.0879 3.8829 0.3840
C -0.4882 1.5326 -0.0910
S 0.9028 -3.2181 1.4578
H 3.2052 -0.9652 0.1195
O 0.2303 0.4001 0.3675
C 2.1926 -0.8676 0.5106
C 0.4186 -3.7207 -0.8248
C 1.5198 0.3125 -0.1848
F -3.8480 2.6859 0.8847
C 1.4451 -2.1351 0.2577
H 0.0903 2.4419 0.0974
H 0.0473 -4.2220 -1.7051
C -1.7990 1.5664 0.6635
H 1.2580 -0.7300 -1.7752
H -2.3258 0.6229 0.5230
H 2.0692 1.2349 0.0244

Structure: O[C@H](Cc1ncns1)OCCC(F)F

21
C6H6F2N6O
H -1.6466 0.7768 1.5160
F -0.8572 -1.2928 2.8909
N 2.5784 2.3958 -0.2311
H -2.8935 -1.3032 1.3717
N 3.3157 2.1027 -1.2920
C -1.9601 -1.2391 0.8099
N 0.8269 -0.0388 -2.0749
C -1.6728 0.2453 0.5678
C -0.3944 0.5400 -0.1594
H 4.2022 2.5618 -1.4284
C 1.5209 1.5856 -0.4240
H -1.5008 -1.6531 -1.0171
N 0.4297 1.4327 0.3427
O -2.1378 -1.9842 -0.3667
F 0.3281 -1.7865 1.1210
H -2.5040 0.6349 -0.0222
N -0.2285 -0.1807 -1.3353
H -1.1095 -2.9642 1.8242
N 2.8958 1.2125 -2.1623
C 1.7158 0.8596 -1.6100
C -0.9083 -1.9051 1.6790

Structure: O[C@H](Cc1nnc2n[nH]nc2n1)C(F)F